Calculated electron affinities of radicals (isolated molecules, 298.15 K, ±0.019 eV)

| radical | anion | electron affinity (eV) |
| --- | --- | --- |
| C=C(C)C=C[NH] | C=C(C)C=C[NH-] | 1.410 |
| C=C(C)C=CC([O])=O | C=C(C)C=CC(=O)[O-] | 3.469 |